## Computed geometry (gas phase, Å, at the energy minimum)

18
C5H10FNS
S -0.49 0.35 2.08
F -0.80 -2.95 0.54
C -0.16 -0.86 -0.37
N 0.38 -0.44 -1.44
C 0.30 -2.20 0.14
C -1.17 -0.13 0.48
H 0.62 1.05 -2.86
H 1.34 1.78 2.43
H 0.36 2.37 1.08
H -1.04 0.88 -2.27
H -1.58 0.74 -0.03
H -1.99 -0.81 0.72
H 0.94 -2.08 1.02
C 0.01 0.86 -1.98
H 0.18 1.67 -1.26
H 0.82 -2.72 -0.65
H 1.48 1.00 0.84
C 0.79 1.49 1.54

Structure: C/N=C(/CF)CSC